# Proton affinities of CC(C)CNS(=O)(=O)CF (calculated, isolated molecules, 298.15 K, from a machine-learned potential, ±0.5 kcal/mol)

| ion formed | atom | proton affinity (kcal/mol) |
| --- | --- | --- |
| CC(C)CNS(=O)(=[OH+])CF | O | 189.3 |